Electron affinities of radicals (calculated, isolated molecules, 298.15 K, machine-learned potential, ±2 kJ/mol)

radical: anion, electron affinity (kJ/mol)
CO[CH]C(=O)ON=CP(C)C: CO[CH-]C(=O)ON=CP(C)C, 157.8